A distorted molecule, computed positions (Å) and forces (eV/Å, ±0.009). Atoms in the order of the SMILES, hydrogens last

## O=C1OC[C@H]1C(F)F

Energy above the relaxed shape: 3.86 eV

atom	x (Å)	y (Å)	z (Å)	Fx (eV/Å)	Fy (eV/Å)	Fz (eV/Å)
O1	1.79	-0.57	1.80	11.77	-9.66	10.77
C2	1.14	-0.04	1.17	-13.87	10.25	-12.25
O3	1.06	1.36	0.94	-2.73	-0.95	-0.84
C4	-0.36	1.25	0.22	0.60	0.04	-0.50
C5	-0.32	-0.33	0.27	0.27	0.06	2.88
C6	-0.22	-1.31	-0.97	-1.27	12.91	-1.03
F7	-1.33	-1.24	-1.68	0.57	-1.15	-0.04
F8	0.84	-0.37	-1.79	-2.07	-3.02	1.35
H9	-0.33	1.64	-0.78	0.94	-0.12	-0.30
H10	-1.23	1.91	0.62	1.79	-1.79	0.59
H11	-1.10	-0.68	1.05	1.16	0.04	-1.32
H12	0.19	-2.13	-0.73	2.85	-6.60	0.71